**Calculated enthalpies of homolysis (gas phase, 298.15 K, ±2 kJ/mol)**

CSc1cc(S)ccc1C(C)C

bond  radicals formed               enthalpy of homolysis (kJ/mol)
C-H   CSc1[c]c(S)ccc1C(C)C + [H]    473
C-H   CSc1cc(S)[c]cc1C(C)C + [H]    472
C-H   CSc1cc(S)c[c]c1C(C)C + [H]    467
C-H   [CH2]C(C)c1ccc(S)cc1SC + [H]  424
C-C   CSc1[c]ccc(S)c1 + C[CH]C      417
C-H   [CH2]Sc1cc(S)ccc1C(C)C + [H]  394
C-H   CSc1cc(S)ccc1[C](C)C + [H]    381
C-S   CSc1c[c]ccc1C(C)C + [SH]      367
C-S   C[S] + CC(C)c1[c]cc(S)cc1     353
S-H   CSc1cc([S])ccc1C(C)C + [H]    334
C-C   C[CH]c1ccc(S)cc1SC + [CH3]    314
C-S   [CH3] + CC(C)c1ccc(S)cc1[S]   278

CSc1ccc(-c2ccccc2)cc1C(=O)O

bond  radicals formed                        enthalpy of homolysis (kJ/mol)
C-C   CSc1cc[c]cc1C(=O)O + [c]1ccccc1        497
C-H   CSc1ccc(-c2ccccc2)[c]c1C(=O)O + [H]    475
C-H   CSc1[c]cc(-c2ccccc2)cc1C(=O)O + [H]    474
C-H   CSc1ccc(-c2cc[c]cc2)cc1C(=O)O + [H]    473
C-H   CSc1c[c]c(-c2ccccc2)cc1C(=O)O + [H]    472
C-H   CSc1ccc(-c2c[c]ccc2)cc1C(=O)O + [H]    472
C-H   CSc1ccc(-c2[c]cccc2)cc1C(=O)O + [H]    470
C-O   CSc1ccc(-c2ccccc2)cc1[C]=O + [OH]      449
C-C   CSc1[c]cc(-c2ccccc2)cc1 + O=[C]O       427
O-H   CSc1ccc(-c2ccccc2)cc1C([O])=O + [H]    416
C-H   [CH2]Sc1ccc(-c2ccccc2)cc1C(=O)O + [H]  401
C-S   C[S] + O=C(O)c1[c]ccc(-c2ccccc2)c1     350
C-S   [CH3] + O=C(O)c1cc(-c2ccccc2)ccc1[S]   276